Conformers (computed, gas phase, atoms numbered as in the SMILES, hydrogens last, ±0.004 eV):

**CS(=O)(=O)CO/C=C/C#N**

conformer	shape	energy above the lowest (eV)
1	C1-S2-C5-O6 -59°; S2-C5-O6-C7 -79°; C5-O6-C7-C8 179°	0.000
2	C1-S2-C5-O6 -56°; S2-C5-O6-C7 -92°; C5-O6-C7-C8 13°	0.022
3	C1-S2-C5-O6 -59°; S2-C5-O6-C7 -177°; C5-O6-C7-C8 0°	0.050
4	C1-S2-C5-O6 -64°; S2-C5-O6-C7 97°; C5-O6-C7-C8 -167°	0.101
5	C1-S2-C5-O6 -59°; S2-C5-O6-C7 -177°; C5-O6-C7-C8 176°	0.126

**CS(=O)(=O)CO/C=C/C(F)(F)F**

conformer	shape	energy above the lowest (eV)
1	C1-S2-C5-O6 -59°; S2-C5-O6-C7 -80°; C5-O6-C7-C8 180°; C7-C8-C9-F10 -121°	0.000
2	C1-S2-C5-O6 55°; S2-C5-O6-C7 92°; C5-O6-C7-C8 -14°; C7-C8-C9-F10 -123°	0.017
3	C1-S2-C5-O6 58°; S2-C5-O6-C7 178°; C5-O6-C7-C8 0°; C7-C8-C9-F10 -124°	0.035
4	C1-S2-C5-O6 -63°; S2-C5-O6-C7 95°; C5-O6-C7-C8 -163°; C7-C8-C9-F10 0°	0.095
5	C1-S2-C5-O6 -58°; S2-C5-O6-C7 -179°; C5-O6-C7-C8 -179°; C7-C8-C9-F10 -118°	0.123

**CS(=O)(=O)CO/C=C\C(N)=O**

conformer	shape	energy above the lowest (eV)
1	C1-S2-C5-O6 -54°; S2-C5-O6-C7 -78°; C5-O6-C7-C8 169°; C7-C8-C9-N10 -1°; C8-C9-N10-H19 171°	0.000
2	C1-S2-C5-O6 -53°; S2-C5-O6-C7 -77°; C5-O6-C7-C8 166°; C7-C8-C9-N10 0°; C8-C9-N10-H19 17°	0.000
3	C1-S2-C5-O6 -55°; S2-C5-O6-C7 -77°; C5-O6-C7-C8 173°; C7-C8-C9-N10 -1°; C8-C9-N10-H19 14°	0.000
4	C1-S2-C5-O6 67°; S2-C5-O6-C7 -101°; C5-O6-C7-C8 146°; C7-C8-C9-N10 -11°; C8-C9-N10-H19 180°	0.019

**CS(=O)(=O)CO/C=C\CO**

conformer	shape	energy above the lowest (eV)
1	C1-S2-C5-O6 -61°; S2-C5-O6-C7 -90°; C5-O6-C7-C8 131°; C7-C8-C9-O10 -101°; C8-C9-O10-H20 51°; hydrogen bond O10-H···O3 2.03 Å	0.000
2	C1-S2-C5-O6 -63°; S2-C5-O6-C7 -87°; C5-O6-C7-C8 142°; C7-C8-C9-O10 -60°; C8-C9-O10-H20 -17°; hydrogen bond O10-H···O4 2.16 Å	0.024
3	C1-S2-C5-O6 56°; S2-C5-O6-C7 81°; C5-O6-C7-C8 176°; C7-C8-C9-O10 -124°; C8-C9-O10-H20 56°	0.086
4	C1-S2-C5-O6 -47°; S2-C5-O6-C7 -71°; C5-O6-C7-C8 157°; C7-C8-C9-O10 -87°; C8-C9-O10-H20 -171°	0.103
5	C1-S2-C5-O6 57°; S2-C5-O6-C7 84°; C5-O6-C7-C8 162°; C7-C8-C9-O10 -132°; C8-C9-O10-H20 -175°	0.129